A distorted molecule: computed positions (Å), displacements from the relaxed shape (Å), forces (meV/Å, ±9) and work on the way back, half of force times distance (meV); atoms in the order of the SMILES, hydrogens last

**CC(=O)C[C@H]1CC[C@@H](c2ccc(Cl)cc2)C1=O**

32
positions, displacements, forces, work
C -0.934 1.306 -3.913 0.040 -0.038 -0.029 -721 380 902 35
C -0.593 1.220 -2.382 0.002 -0.019 0.051 1978 3184 -6672 198
O -1.203 0.498 -1.741 -0.044 0.022 -0.064 -3078 -3981 4753 128
C 0.514 2.091 -2.005 -0.030 -0.024 -0.040 1760 298 2951 89
C 0.879 1.988 -0.450 0.044 0.002 0.029 -1564 1058 -1891 61
C -0.242 2.437 0.502 0.048 0.043 0.011 -2344 -3744 -2559 151
C -0.708 1.110 1.237 -0.036 -0.020 -0.051 2018 1804 2612 121
C 0.552 0.209 1.249 -0.019 -0.022 -0.002 543 1758 -617 24
C 0.451 -1.202 1.527 0.113 0.023 0.015 -3162 -4647 -1428 243
C 0.869 -1.871 2.699 0.029 -0.035 0.041 1092 6756 -2452 153
C 0.625 -3.131 2.883 0.013 0.054 -0.030 347 -6000 4179 222
C -0.097 -3.936 2.062 0.029 -0.012 0.059 -1161 -622 -2104 75
Cl -0.419 -5.639 2.317 -0.004 -0.032 0.012 346 561 401 7
C -0.624 -3.404 0.875 0.011 -0.063 0.026 -381 -370 -875 2
C -0.381 -2.087 0.587 0.020 -0.093 -0.024 1441 3706 1151 172
C 1.180 0.577 -0.119 -0.003 0.030 -0.009 273 -886 1294 20
O 1.873 -0.156 -0.762 0.023 0.035 0.027 371 -395 -679 12
H -1.820 0.642 -4.062 0.004 -0.061 0.030 905 535 -194 17
H -1.213 2.362 -4.121 -0.002 -0.015 0.019 143 -655 -107 -4
H -0.069 1.045 -4.529 0.058 0.001 -0.028 -253 -60 63 8
H 1.422 1.806 -2.526 -0.005 -0.021 0.016 -13 -251 -379 0
H 0.341 3.124 -2.249 0.018 -0.026 -0.015 -345 388 -210 7
H 1.764 2.583 -0.351 0.027 0.012 -0.076 594 252 296 2
H -1.179 2.741 -0.018 -0.027 -0.055 0.020 951 421 114 23
H 0.052 3.118 1.181 -0.014 -0.053 0.014 968 2361 2126 54
H -0.963 1.441 2.281 0.013 0.084 -0.026 -5 -694 -844 18
H -1.537 0.646 0.809 -0.044 0.034 0.014 -1146 -703 -886 -7
H 1.290 0.624 1.958 -0.008 0.011 -0.021 -250 226 -29 -3
H 1.442 -1.197 3.341 0.022 0.059 -0.023 -85 -789 438 29
H 0.979 -3.642 3.831 -0.023 0.015 0.029 -290 754 -1135 7
H -1.205 -3.995 0.126 -0.003 -0.058 -0.024 540 341 1053 23
H -0.832 -1.534 -0.280 -0.042 0.001 0.009 530 -983 724 8

Sum of the work: 1897 meV. Energy above the relaxed shape: 1917 meV